# Enthalpies of homolysis, computed (gas phase, 298.15 K, ±0.019 eV)

## N=C=NC[N+](=O)[O-]

bond: radicals formed; enthalpy of homolysis (eV)
N-H: [N]=C=NC[N+](=O)[O-] + [H] (hydrogen atom); 4.106
C-H: N=C=N[CH][N+](=O)[O-] + [H] (hydrogen atom); 3.753
C-N: [N]=C=N + [CH2][N+](=O)[O-]; 3.190
C-N: [CH2]N=C=N + O=[N+][O-]; 2.292

## O=C(O)CC#CCF

C-C: [C]#CCC(=O)O + [CH2]F; 5.365
C-C: [CH2]C(=O)O + [C]#CCF; 5.167
O-H: [O]C(=O)CC#CCF + [H] (hydrogen atom); 4.763
C-O: O=[C]CC#CCF + [OH] (hydroxyl radical); 4.730
C-F: [CH2]C#CCC(=O)O + [F] (fluorine atom); 4.251
C-H: O=C(O)CC#C[CH]F + [H] (hydrogen atom); 3.867
C-H: O=C(O)[CH]C#CCF + [H] (hydrogen atom); 3.700
C-C: O=[C]O + [CH2]C#CCF; 3.425

## N#CC=NN

C-C: [C]#N + [CH]=NN; 5.334
C-H: N#C[C]=NN + [H] (hydrogen atom); 4.478
N-H: N#CC=N[NH] + [H] (hydrogen atom); 4.050
N-N: [N]=CC#N + [NH2] (amino radical); 3.063